**Geometry, computed (isolated molecules, Å, at the energy minimum)**

34
C16H16N2
C -1.81 2.09 -2.93
H -0.57 -1.43 -1.31
H 0.74 -3.43 1.43
H -1.11 4.05 -3.47
C -1.59 -1.19 2.00
H -2.47 -0.88 0.08
C -1.86 1.09 -1.97
H 3.05 -3.30 2.28
C 0.89 -1.67 0.22
H 4.53 -1.44 1.56
H -2.38 0.16 -2.16
H 3.68 0.26 -0.03
C -1.13 3.30 -2.69
N 0.02 2.53 0.76
H -0.04 1.00 2.22
H -0.92 -2.74 -0.18
C -0.53 2.55 -0.51
C 1.74 -0.63 -0.18
C -1.48 -0.80 0.53
H -2.29 1.93 -3.88
C 2.69 -2.55 1.59
H -1.98 -2.20 2.07
H -2.26 -0.52 2.53
N -1.08 0.59 0.39
C 3.04 -0.55 0.29
H -0.62 -1.18 2.49
C -1.22 1.34 -0.76
C 1.38 -2.62 1.12
C -0.32 1.36 1.24
C 3.52 -1.51 1.19
C -0.49 3.54 -1.49
H 0.03 4.47 -1.30
H 1.38 0.11 -0.88
C -0.53 -1.72 -0.26
SMILES: C[C@H](Cc1ccccc1)n1cnc2ccccc21

21
C9H5F3N2O2
N 0.96 0.99 1.27
H 0.13 -2.70 -0.92
H -1.73 -1.70 -2.23
F -3.81 0.08 -1.98
N 1.55 -1.15 0.99
O 3.00 1.19 3.23
C -2.68 0.78 -2.17
H -1.21 2.10 -0.30
C 1.78 -0.02 1.62
C 0.12 0.50 0.30
C 2.83 0.15 2.66
F -2.96 2.06 -1.90
C -0.92 1.07 -0.43
O 3.55 -0.95 2.88
H 3.21 -1.65 2.29
C 0.50 -0.85 0.14
F -2.40 0.70 -3.48
C -1.19 -1.10 -1.51
C -0.16 -1.66 -0.78
C -1.56 0.25 -1.33
H 1.00 1.92 1.66
SMILES: O=C(O)c1nc2ccc(C(F)(F)F)cc2[nH]1

29
C9H13ClF3NO2
H 1.29 -1.50 -0.07
C 0.22 -1.26 -0.02
H -0.18 -2.42 -1.77
C -0.38 -1.41 -1.40
C -1.30 0.52 1.01
H 1.34 -0.55 -2.38
H 0.74 0.19 1.43
F 1.46 -2.94 1.85
H -1.97 0.66 0.16
H -1.45 -1.26 -1.36
H -0.16 -0.43 -3.31
C -0.31 2.65 1.45
H -0.69 3.63 1.72
C 0.31 -3.25 1.23
C 0.57 1.20 -0.46
H -1.72 -0.23 1.68
F 0.66 -3.99 0.16
O -0.41 -2.18 0.91
H -0.75 2.87 -0.59
O -1.28 1.73 1.78
Cl 1.17 2.49 2.53
F -0.40 -4.01 2.04
C 0.09 0.14 0.55
H 0.90 3.34 -0.17
H 0.23 1.67 -2.40
C 0.25 -0.37 -2.30
C 0.13 2.60 0.00
H 1.67 1.15 -0.51
N -0.05 0.95 -1.76
SMILES: FC(F)(F)O[C@H]1CCN[C@H]2C[C@H](Cl)OC[C@H]21

29
C9H13ClF3NO2
H 0.34 -0.02 -1.40
H 1.92 -0.36 1.19
C -1.62 1.22 0.43
H -3.34 0.36 -0.56
H 2.50 0.38 -0.31
C 0.39 -0.11 -0.31
H 0.03 -2.57 -1.47
C 0.10 -2.57 -0.38
O 2.32 -1.62 -0.39
H -1.98 2.24 0.34
F 1.90 3.16 0.64
N -1.84 -1.09 -0.46
C 1.56 -2.71 -0.01
C -0.50 -1.26 0.11
H -0.53 -1.28 1.21
H -1.88 0.87 1.43
C -0.10 1.20 0.29
H 0.37 1.38 1.25
H -0.46 -3.42 -0.01
H -1.98 0.67 -1.61
F -0.10 3.91 0.79
Cl 1.70 -3.02 1.79
C -2.26 0.31 -0.61
H -2.51 -1.58 0.11
C 0.78 3.36 -0.06
O 0.33 2.25 -0.63
F 1.04 4.24 -1.01
C 1.83 -0.37 0.10
H 2.02 -3.58 -0.46
SMILES: FC(F)(F)O[C@H]1CCN[C@H]2C[C@H](Cl)OC[C@@H]21

28
C8H15O3PS
C 0.45 3.17 -2.99
H -0.12 1.09 1.49
C 1.77 0.76 -2.52
P 0.11 1.53 -2.26
O 0.64 -0.34 0.21
C -0.58 -1.61 1.83
H -2.21 -4.83 2.60
H -0.38 3.85 -2.80
S -0.65 -3.12 2.68
H 0.36 3.28 1.12
H 1.80 -0.21 -2.05
C 0.19 1.91 -0.47
H 1.38 3.62 -2.63
C -0.21 0.79 0.45
H 1.07 -2.24 0.69
H -1.29 -0.86 2.14
H -1.99 -4.08 0.99
H 2.56 1.39 -2.12
H -1.24 0.48 0.25
C -2.11 -3.90 2.06
H 1.91 0.63 -3.60
H 0.62 3.98 -0.56
O -0.88 -2.84 4.07
H -2.97 -3.26 2.26
H 0.53 3.04 -4.07
O 0.47 -3.92 2.28
C 0.40 3.12 0.05
C 0.38 -1.44 0.91
SMILES: C=C(CO/C=C/S(C)(=O)=O)P(C)C